**Calculated enthalpies of isomers of C15H18O2 (isolated molecules, 298.15 K, ±0.012 eV)**

| isomer | relative enthalpy (eV) |
| --- | --- |
| COC(=O)[C@@H]1C=CCC[C@H]1c1ccc(C)cc1 | 0.000 |
| COC(=O)[C@@H]1C=CCC[C@@H]1c1ccc(C)cc1 | 0.036 |